## Vibrations of CCC1=CCC1, C6H10 (calculated, isolated molecules, harmonic)

Frequencies (harmonic, cm-1): 73, 158, 212, 275, 353, 482, 642, 753, 795, 875, 892, 923, 955, 996, 1031, 1064, 1074, 1121, 1180, 1210, 1220, 1239, 1277, 1336, 1358, 1413, 1473, 1485, 1495, 1507, 1513, 1685, 3024, 3040, 3047, 3056, 3073, 3094, 3108, 3117, 3120, 3190
Zero-point energy: 90.0 kcal/mol
Entropy at 298.15 K (vibrations below 60 cm^-1 counted as 60): 334.0 J/(mol K)
Rotational constants (GHz): 8.459, 2.297, 2.025